Vibrations (calculated, isolated molecules, harmonic)

**CC(=O)Nc1cccc(-c2ccc(C#N)cc2)c1, C15H12N2O**

Vibrational wavenumbers, cm⁻¹: 35, 44, 51, 54, 72, 89, 125, 151, 195, 250, 259, 280, 328, 347, 397, 410, 464, 486, 520, 524, 540, 548, 562, 602, 633, 656, 675, 702, 708, 745, 794, 798, 854, 858, 904, 910, 933, 970, 980, 987, 993, 1013, 1021, 1039, 1057, 1071, 1123, 1132, 1189, 1200, 1223, 1234, 1267, 1289, 1308, 1331, 1340, 1354, 1405, 1431, 1467, 1480, 1499, 1512, 1546, 1576, 1602, 1642, 1655, 1659, 1762, 2279, 3054, 3130, 3165, 3170, 3189, 3193, 3194, 3206, 3210, 3211, 3251, 3641
Zero-point energy: 614.6 kJ/mol
Entropy at 298.15 K (vibrations below 60 cm^-1 counted as 60): 535.5 J/(mol K)
Rotational constants (GHz): 0.865, 0.194, 0.161

**CC(=O)c1cccc(OCBr)c1, C9H9BrO2**

Vibrational wavenumbers, cm⁻¹: 36, 51, 58, 147, 167, 172, 200, 284, 314, 364, 426, 467, 482, 518, 566, 596, 626, 639, 699, 709, 802, 870, 905, 918, 960, 994, 995, 1015, 1047, 1096, 1106, 1124, 1182, 1227, 1279, 1292, 1318, 1332, 1366, 1394, 1476, 1479, 1488, 1507, 1524, 1642, 1647, 1746, 3048, 3101, 3120, 3167, 3193, 3202, 3209, 3216, 3222
Zero-point energy: 423.1 kJ/mol
Entropy at 298.15 K (vibrations below 60 cm^-1 counted as 60): 453.4 J/(mol K)
Rotational constants (GHz): 1.058, 0.389, 0.302

**N/C=C/C=C/Br, C4H6BrN**

Vibrational wavenumbers, cm⁻¹: 96, 112, 201, 258, 311, 366, 393, 542, 596, 756, 762, 843, 931, 987, 1061, 1171, 1192, 1262, 1307, 1337, 1374, 1630, 1662, 1717, 3152, 3164, 3177, 3216, 3574, 3684
Zero-point energy: 244.2 kJ/mol
Entropy at 298.15 K (vibrations below 60 cm^-1 counted as 60): 356.1 J/(mol K)
Rotational constants (GHz): 25.400, 0.582, 0.570

**c1csc([C@H]2[C@H]3CCC[C@H]32)c1, C10H12S**

Vibrational wavenumbers, cm⁻¹: 54, 84, 130, 144, 247, 269, 420, 475, 500, 564, 576, 643, 684, 705, 721, 761, 776, 842, 850, 852, 868, 873, 901, 916, 949, 993, 1010, 1024, 1056, 1084, 1089, 1104, 1120, 1139, 1201, 1222, 1224, 1260, 1272, 1313, 1339, 1345, 1364, 1368, 1384, 1421, 1484, 1493, 1498, 1514, 1579, 3043, 3057, 3063, 3092, 3105, 3113, 3134, 3178, 3189, 3208, 3223, 3254
Zero-point energy: 510.6 kJ/mol
Entropy at 298.15 K (vibrations below 60 cm^-1 counted as 60): 401.9 J/(mol K)
Rotational constants (GHz): 1.954, 0.713, 0.660

**c1csc([C@@H]2[C@H]3CCC[C@H]32)c1, C10H12S**

Vibrational wavenumbers, cm⁻¹: 26, 101, 111, 233, 263, 273, 324, 330, 510, 583, 587, 632, 632, 697, 758, 775, 821, 830, 861, 868, 870, 903, 908, 910, 969, 972, 1025, 1032, 1062, 1078, 1084, 1094, 1108, 1150, 1186, 1206, 1212, 1265, 1271, 1304, 1317, 1338, 1360, 1363, 1390, 1450, 1494, 1496, 1499, 1519, 1576, 3041, 3042, 3063, 3089, 3090, 3116, 3156, 3173, 3183, 3202, 3223, 3256
Zero-point energy: 510.0 kJ/mol
Entropy at 298.15 K (vibrations below 60 cm^-1 counted as 60): 401.9 J/(mol K)
Rotational constants (GHz): 2.693, 0.527, 0.498

**CS(=O)(=O)[C@H](Br)CCc1ccc([N+](=O)[O-])cc1, C10H12BrNO4S**

Vibrational wavenumbers, cm⁻¹: 19, 26, 30, 50, 57, 97, 114, 147, 164, 199, 235, 253, 264, 275, 342, 348, 356, 378, 417, 422, 504, 516, 529, 549, 621, 635, 641, 706, 759, 766, 782, 796, 851, 855, 870, 900, 968, 973, 981, 986, 998, 1025, 1036, 1096, 1120, 1134, 1160, 1181, 1199, 1205, 1222, 1235, 1310, 1330, 1344, 1354, 1371, 1383, 1386, 1393, 1449, 1457, 1463, 1484, 1497, 1536, 1586, 1650, 1655, 3050, 3057, 3065, 3101, 3108, 3116, 3167, 3182, 3188, 3189, 3234, 3234
Zero-point energy: 570.2 kJ/mol
Entropy at 298.15 K (vibrations below 60 cm^-1 counted as 60): 560.0 J/(mol K)
Rotational constants (GHz): 0.585, 0.165, 0.153